Calculated conformers (isolated molecules, atoms numbered as in the SMILES, hydrogens last, ±0.004 eV)

COC(=O)[C@@H]1CC[C@@H](Oc2ccncn2)[C@H](OC)C1:

{"conformer": "1", "shape": "C1-O2-C3-O4 -3°; O2-C3-C5-C6 -9°; C7-C8-O9-C10 -158°; C8-O9-C10-C11 178°; C8-C16-O17-C18 161°; C3 on C5 axial; O9 on C8 axial; O17 on C16 axial", "delta_e_ev": 0.000}
{"conformer": "2", "shape": "C1-O2-C3-O4 -3°; O2-C3-C5-C6 -11°; C7-C8-O9-C10 -81°; C8-O9-C10-C11 178°; C8-C16-O17-C18 162°; C3 on C5 axial; O9 on C8 axial; O17 on C16 axial", "delta_e_ev": 0.008}
{"conformer": "3", "shape": "C1-O2-C3-O4 1°; O2-C3-C5-C6 -158°; C7-C8-O9-C10 -85°; C8-O9-C10-C11 -178°; C8-C16-O17-C18 156°; C3 on C5 equatorial; O9 on C8 equatorial; O17 on C16 equatorial", "delta_e_ev": 0.045}
{"conformer": "4", "shape": "C1-O2-C3-O4 -1°; O2-C3-C5-C6 -76°; C7-C8-O9-C10 -84°; C8-O9-C10-C11 -178°; C8-C16-O17-C18 97°; C3 on C5 equatorial; O9 on C8 equatorial; O17 on C16 equatorial", "delta_e_ev": 0.049}
{"conformer": "5", "shape": "C1-O2-C3-O4 0°; O2-C3-C5-C6 94°; C7-C8-O9-C10 -84°; C8-O9-C10-C11 -178°; C8-C16-O17-C18 156°; C3 on C5 equatorial; O9 on C8 equatorial; O17 on C16 equatorial", "delta_e_ev": 0.079}

COC(=O)[C@@H]1CC[C@H](Oc2ccncn2)[C@H](OC)C1:

{"conformer": "1", "shape": "C1-O2-C3-O4 2°; O2-C3-C5-C6 -164°; C7-C8-O9-C10 143°; C8-O9-C10-C11 173°; C8-C16-O17-C18 80°; C3 on C5 equatorial; O9 on C8 axial; O17 on C16 equatorial", "delta_e_ev": 0.000}
{"conformer": "2", "shape": "C1-O2-C3-O4 -1°; O2-C3-C5-C6 52°; C7-C8-O9-C10 144°; C8-O9-C10-C11 169°; C8-C16-O17-C18 81°; C3 on C5 equatorial; O9 on C8 axial; O17 on C16 equatorial", "delta_e_ev": 0.028}
{"conformer": "3", "shape": "C1-O2-C3-O4 1°; O2-C3-C5-C6 -168°; C7-C8-O9-C10 85°; C8-O9-C10-C11 179°; C8-C16-O17-C18 161°; C3 on C5 equatorial; O9 on C8 axial; O17 on C16 equatorial", "delta_e_ev": 0.038}
{"conformer": "4", "shape": "C1-O2-C3-O4 -1°; O2-C3-C5-C6 48°; C7-C8-O9-C10 85°; C8-O9-C10-C11 180°; C8-C16-O17-C18 63°; C3 on C5 equatorial; O9 on C8 axial; O17 on C16 equatorial", "delta_e_ev": 0.041}
{"conformer": "5", "shape": "C1-O2-C3-O4 0°; O2-C3-C5-C6 58°; C7-C8-O9-C10 84°; C8-O9-C10-C11 178°; C8-C16-O17-C18 160°; C3 on C5 equatorial; O9 on C8 axial; O17 on C16 equatorial", "delta_e_ev": 0.065}

COC(=O)[C@@H]1CC[C@@H](Oc2nncs2)C1:

{"conformer": "1", "shape": "C1-O2-C3-O4 -1°; O2-C3-C5-C6 -92°; C7-C8-O9-C10 -171°; C8-O9-C10-N11 3°", "delta_e_ev": 0.000}
{"conformer": "2", "shape": "C1-O2-C3-O4 -1°; O2-C3-C5-C6 -89°; C7-C8-O9-C10 -79°; C8-O9-C10-N11 -3°", "delta_e_ev": 0.003}
{"conformer": "3", "shape": "C1-O2-C3-O4 0°; O2-C3-C5-C6 -155°; C7-C8-O9-C10 -170°; C8-O9-C10-N11 3°", "delta_e_ev": 0.013}
{"conformer": "4", "shape": "C1-O2-C3-O4 0°; O2-C3-C5-C6 -109°; C7-C8-O9-C10 -171°; C8-O9-C10-N11 2°", "delta_e_ev": 0.014}
{"conformer": "5", "shape": "C1-O2-C3-O4 -1°; O2-C3-C5-C6 54°; C7-C8-O9-C10 -169°; C8-O9-C10-N11 1°", "delta_e_ev": 0.043}

COC(=O)[C@@H]1CC[C@H](Oc2nncs2)C1:

{"conformer": "1", "shape": "C1-O2-C3-O4 -1°; O2-C3-C5-C6 165°; C7-C8-O9-C10 172°; C8-O9-C10-N11 -5°", "delta_e_ev": 0.000}
{"conformer": "2", "shape": "C1-O2-C3-O4 2°; O2-C3-C5-C6 169°; C7-C8-O9-C10 76°; C8-O9-C10-N11 6°", "delta_e_ev": 0.025}
{"conformer": "3", "shape": "C1-O2-C3-O4 0°; O2-C3-C5-C6 -66°; C7-C8-O9-C10 79°; C8-O9-C10-N11 0°", "delta_e_ev": 0.026}
{"conformer": "4", "shape": "C1-O2-C3-O4 1°; O2-C3-C5-C6 175°; C7-C8-O9-C10 76°; C8-O9-C10-N11 6°", "delta_e_ev": 0.027}
{"conformer": "5", "shape": "C1-O2-C3-O4 1°; O2-C3-C5-C6 -169°; C7-C8-O9-C10 169°; C8-O9-C10-N11 0°", "delta_e_ev": 0.051}

COC(=O)[C@@H]1CC[C@@H]([P@@](C)CCCn2cnnn2)C1:

{"conformer": "1", "shape": "C1-O2-C3-O4 0°; O2-C3-C5-C6 -141°; C7-C8-P9-C10 177°; C8-P9-C11-C12 -61°; P9-C11-C12-C13 144°", "delta_e_ev": 0.000}
{"conformer": "2", "shape": "C1-O2-C3-O4 -1°; O2-C3-C5-C6 -79°; C7-C8-P9-C10 74°; C8-P9-C11-C12 80°; P9-C11-C12-C13 -92°", "delta_e_ev": 0.004}
{"conformer": "3", "shape": "C1-O2-C3-O4 -1°; O2-C3-C5-C6 -81°; C7-C8-P9-C10 -60°; C8-P9-C11-C12 168°; P9-C11-C12-C13 -59°", "delta_e_ev": 0.038}
{"conformer": "4", "shape": "C1-O2-C3-O4 1°; O2-C3-C5-C6 -159°; C7-C8-P9-C10 -167°; C8-P9-C11-C12 -50°; P9-C11-C12-C13 179°", "delta_e_ev": 0.068}
{"conformer": "5", "shape": "C1-O2-C3-O4 -1°; O2-C3-C5-C6 -77°; C7-C8-P9-C10 -171°; C8-P9-C11-C12 94°; P9-C11-C12-C13 -178°", "delta_e_ev": 0.087}

COC(=O)[C@@H]1CC[C@@H]([P@](C)CCCn2cnnn2)C1:

{"conformer": "1", "shape": "C1-O2-C3-O4 -1°; O2-C3-C5-C6 -65°; C7-C8-P9-C10 -77°; C8-P9-C11-C12 44°; P9-C11-C12-C13 -170°", "delta_e_ev": 0.000}
{"conformer": "2", "shape": "C1-O2-C3-O4 -1°; O2-C3-C5-C6 -81°; C7-C8-P9-C10 -72°; C8-P9-C11-C12 176°; P9-C11-C12-C13 57°", "delta_e_ev": 0.013}
{"conformer": "3", "shape": "C1-O2-C3-O4 -1°; O2-C3-C5-C6 -84°; C7-C8-P9-C10 -64°; C8-P9-C11-C12 -80°; P9-C11-C12-C13 -55°", "delta_e_ev": 0.035}
{"conformer": "4", "shape": "C1-O2-C3-O4 1°; O2-C3-C5-C6 -158°; C7-C8-P9-C10 -59°; C8-P9-C11-C12 -75°; P9-C11-C12-C13 -54°", "delta_e_ev": 0.102}
{"conformer": "5", "shape": "C1-O2-C3-O4 2°; O2-C3-C5-C6 -161°; C7-C8-P9-C10 -69°; C8-P9-C11-C12 177°; P9-C11-C12-C13 178°", "delta_e_ev": 0.133}